**Computed reaction enthalpies from bond strengths (gas phase, 298.15 K, bond dissociation enthalpies in kcal/mol, from a machine-learned potential, ±0.5 kcal/mol)**

CC(C)CC(=O)OCCO + C (methane) -> CC(C)C (isobutane) + CC(=O)OCCO: ΔH 2.9 kcal/mol
  broken: C-C in CC(C)CC(=O)OCCO 85.0, C-H in C (methane) 104.7
  formed: C-C in CC(C)C (isobutane) 88.2, C-H in CC(=O)OCCO 98.6